## Conformers (computed, gas phase, atoms numbered as in the SMILES, hydrogens last, ±0.1 kcal/mol)

### CC(=O)NC[C@H](F)C=O

conformer: shape | energy above the lowest (kcal/mol)
- 1: C1-C2-N4-C5 -178°; C2-N4-C5-C6 83°; N4-C5-C6-F7 -171°; C5-C6-C8-O9 -24° | 0.00
- 2: C1-C2-N4-C5 -173°; C2-N4-C5-C6 80°; N4-C5-C6-F7 -171°; C5-C6-C8-O9 -23° | 0.05
- 3: C1-C2-N4-C5 -172°; C2-N4-C5-C6 87°; N4-C5-C6-F7 64°; C5-C6-C8-O9 112° | 0.15
- 4: C1-C2-N4-C5 174°; C2-N4-C5-C6 -73°; N4-C5-C6-F7 -61°; C5-C6-C8-O9 -44° | 0.34
- 5: C1-C2-N4-C5 179°; C2-N4-C5-C6 -110°; N4-C5-C6-F7 66°; C5-C6-C8-O9 -27° | 1.20

### CC(=O)O[C@H](C=O)CC(C)C

- 1: C1-C2-O4-C5 173°; C2-O4-C5-C6 -72°; O4-C5-C6-O7 -5°; O4-C5-C8-C9 -61°; C5-C8-C9-C10 178° | 0.00
- 2: C1-C2-O4-C5 176°; C2-O4-C5-C6 -72°; O4-C5-C6-O7 -7°; O4-C5-C8-C9 -81°; C5-C8-C9-C10 -176° | 1.12
- 3: C1-C2-O4-C5 173°; C2-O4-C5-C6 -75°; O4-C5-C6-O7 4°; O4-C5-C8-C9 47°; C5-C8-C9-C10 59° | 1.38
- 4: C1-C2-O4-C5 176°; C2-O4-C5-C6 -68°; O4-C5-C6-O7 -17°; O4-C5-C8-C9 179°; C5-C8-C9-C10 -179° | 1.40
- 5: C1-C2-O4-C5 173°; C2-O4-C5-C6 -74°; O4-C5-C6-O7 -5°; O4-C5-C8-C9 -79°; C5-C8-C9-C10 60° | 1.56

### CC(=O)O[C@H](C=O)CC1CCC1

- 1: C1-C2-O4-C5 174°; C2-O4-C5-C6 -72°; O4-C5-C6-O7 -7°; O4-C5-C8-C9 -66°; C5-C8-C9-C10 177° | 0.00
- 2: C1-C2-O4-C5 174°; C2-O4-C5-C6 -72°; O4-C5-C6-O7 -3°; O4-C5-C8-C9 61°; C5-C8-C9-C10 75° | 0.08
- 3: C1-C2-O4-C5 -177°; C2-O4-C5-C6 -155°; O4-C5-C6-O7 -157°; O4-C5-C8-C9 52°; C5-C8-C9-C10 -74° | 0.27
- 4: C1-C2-O4-C5 174°; C2-O4-C5-C6 57°; O4-C5-C6-O7 -164°; O4-C5-C8-C9 -57°; C5-C8-C9-C10 179° | 0.64
- 5: C1-C2-O4-C5 175°; C2-O4-C5-C6 56°; O4-C5-C6-O7 -164°; O4-C5-C8-C9 -61°; C5-C8-C9-C10 -67° | 0.76

### CC(=O)O[C@H](C=O)CCCO

- 1: C1-C2-O4-C5 180°; C2-O4-C5-C6 -156°; O4-C5-C6-O7 168°; O4-C5-C8-C9 175°; C5-C8-C9-C10 61°; hydrogen bond O11-H···O7 2.09 Å | 0.00
- 2: C1-C2-O4-C5 -178°; C2-O4-C5-C6 -65°; O4-C5-C6-O7 166°; O4-C5-C8-C9 -177°; C5-C8-C9-C10 53° | 0.20
- 3: C1-C2-O4-C5 179°; C2-O4-C5-C6 -159°; O4-C5-C6-O7 6°; O4-C5-C8-C9 -154°; C5-C8-C9-C10 65°; hydrogen bond O11-H···O3 2.01 Å | 0.62
- 4: C1-C2-O4-C5 -179°; C2-O4-C5-C6 -64°; O4-C5-C6-O7 163°; O4-C5-C8-C9 -169°; C5-C8-C9-C10 -175° | 0.75
- 5: C1-C2-O4-C5 -179°; C2-O4-C5-C6 -155°; O4-C5-C6-O7 -112°; O4-C5-C8-C9 -158°; C5-C8-C9-C10 -59° | 0.98